Heats of reaction, computed (gas phase, 298.15 K, ±4 kJ/mol)

reaction: heat of reaction (kJ/mol)
- OC(c1cnc2ccccc2n1)C1C=CNc2ccccc21 + hydrogen chloride (Cl) ⇌ OC(c1cnc2ccccc2n1)C1c2ccccc2NCC1Cl: -25.5
- OC(c1cnc2ccc(Cl)cc2n1)C1c2ccccc2NCC1Cl + hydrogen chloride (Cl) ⇌ OC(c1cnc2ccccc2n1)C1c2ccccc2NCC1Cl + chlorine (ClCl): 120.5
- O=[N+]([O-])c1ncc(C(O)C2CCCCC2)cn1 + water (O) ⇌ OC(c1cncnc1)C1CCCCC1 + nitric acid (O[N+](=O)[O-]): 103.6
- OC(c1cnc(Cl)nc1)C1CCCCC1 + hydrogen chloride (Cl) ⇌ OC(c1cncnc1)C1CCCCC1 + chlorine (ClCl): 123.0
- OC(Cl)(c1ncc[nH]1)c1csc2cnccc12 + hydrogen chloride (Cl) ⇌ OC(c1ncc[nH]1)c1csc2cnccc12 + chlorine (ClCl): 134.8
- O=C(c1ncc[nH]1)c1csc2cnccc12 + hydrogen ([H][H]) ⇌ OC(c1ncc[nH]1)c1csc2cnccc12: -37.6
- O=C(c1nccc2nnccc12)C1CCc2n[nH]nc21 + hydrogen ([H][H]) ⇌ OC(c1nccc2nnccc12)C1CCc2n[nH]nc21: -78.4
- OC(c1nccc2nnccc12)C1c2n[nH]nc2CC1Cl + hydrogen chloride (Cl) ⇌ OC(c1nccc2nnccc12)C1CCc2n[nH]nc21 + chlorine (ClCl): 122.0
- methylcyclohexane (CC1CCCCC1) + OCc1ncon1 ⇌ OC(c1ncon1)C1CCCCC1 + methane (C): -26.5
- OC(c1noc(Cl)n1)C1CCCCC1 + hydrogen chloride (Cl) ⇌ OC(c1ncon1)C1CCCCC1 + chlorine (ClCl): 108.8